Calculated positions (Å), relaxed molecules. Atoms in no particular order

atom x y z
H1 -1.677 -0.598 -1.409
H2 -1.598 -2.290 -0.883
H3 2.294 3.975 -3.351
H4 3.716 3.494 -2.425
C5 2.687 3.836 -2.346
H6 1.794 -1.895 1.804
H7 -1.827 -3.152 1.538
C8 0.076 -0.923 1.063
C9 1.876 2.875 -1.606
H10 -3.367 -2.319 1.816
H11 2.687 4.804 -1.847
H12 -3.140 -1.405 -0.840
C13 1.207 2.078 -0.990
C14 0.874 0.056 0.328
P15 -1.747 -0.743 1.025
H16 -2.064 -2.148 2.989
H17 -0.671 1.381 -0.229
H18 0.189 -2.616 2.355
C19 0.712 -1.869 1.777
C20 0.389 1.156 -0.280
H21 1.941 -0.132 0.283
C22 -2.063 -1.322 -0.695
C23 -2.286 -2.242 1.927

SMILES: C=C(/C=C/C#CC)P(C)C


atom x y z
H1 1.628 0.491 -1.014
C2 0.107 -1.015 -1.131
H3 1.114 2.864 3.410
C4 0.292 -1.975 1.199
C5 0.823 -1.977 -0.231
C6 1.944 0.923 3.016
H7 -1.584 -2.294 -1.452
H8 1.892 -1.757 -0.228
H9 2.500 -1.084 2.496
H10 -2.814 -0.661 -2.826
C11 -0.035 1.160 -2.180
H12 -2.681 1.398 -4.071
H13 2.894 1.146 3.479
F14 0.678 -3.277 -0.723
C15 -1.149 -1.323 -1.647
C16 -1.841 -0.407 -2.426
H17 -1.444 2.489 -3.884
N18 -2.015 1.795 -3.430
H19 -1.443 0.110 1.354
C20 0.500 -0.641 1.859
C21 1.720 -0.333 2.459
C22 -0.497 0.334 1.828
C23 0.943 1.888 2.978
H24 -1.062 2.334 2.353
C25 -1.291 0.849 -2.699
H26 -0.769 -2.228 1.167
C27 0.655 0.232 -1.410
C28 -0.279 1.590 2.385
H29 0.810 -2.761 1.750
H30 0.403 2.129 -2.382

SMILES: Nc1ccc([C@H](F)Cc2ccccc2)cc1


atom x y z
C1 1.300 0.421 1.221
H2 -2.673 -1.462 -2.556
H3 -1.501 -1.780 0.814
C4 -1.346 1.411 -1.608
H5 1.153 -1.564 -0.684
H6 0.556 1.154 4.328
C7 -1.766 -0.773 0.490
C8 1.636 0.477 -0.222
C9 0.899 -0.608 3.104
H10 1.298 -0.516 -2.087
C11 -1.587 -1.520 -2.465
H12 -2.852 -0.728 0.393
H13 0.795 -1.494 3.702
O14 1.210 -0.808 1.798
H15 -1.157 -1.281 -3.439
H16 -1.468 -0.080 1.278
O17 3.681 1.032 -1.029
N18 3.115 0.201 -0.368
H19 -1.329 -2.553 -2.231
H20 1.067 2.451 1.960
H21 1.464 1.490 -0.592
C22 0.912 -0.567 -1.064
H23 -2.421 1.553 -1.734
Si24 -0.963 -0.358 -1.143
H25 -1.012 2.107 -0.837
C26 1.058 1.390 2.142
H27 -0.863 1.688 -2.546
C28 0.792 0.715 3.375

SMILES: C[Si](C)(C)C[C@H](N=O)c1ccco1


atom x y z
C1 -0.131 0.060 -1.945
H2 -0.939 0.787 -1.839
H3 0.857 -1.462 -0.812
H4 2.505 -0.531 1.129
H5 -0.392 -0.604 -2.768
H6 0.137 2.595 2.541
H7 0.775 0.602 -2.210
N8 1.645 1.146 2.160
C9 0.059 -0.734 -0.653
N10 -0.222 1.181 0.975
C11 -1.218 -1.493 -0.292
H12 -1.501 -2.171 -1.096
H13 -1.128 1.473 0.659
C14 0.498 1.749 1.981
H15 -2.049 -0.802 -0.138
C16 0.521 0.135 0.469
C17 1.666 0.138 1.218
H18 -1.087 -2.071 0.621

SMILES: CC(C)c1cnc[nH]1


atom x y z
H1 -1.245 -1.056 -4.326
C2 1.076 -1.160 3.317
C3 0.223 0.612 -2.244
C4 -1.824 -0.231 -3.913
H5 -2.881 -0.461 -4.044
S6 -0.200 1.008 2.905
H7 2.172 -2.105 0.857
H8 -1.300 0.495 5.022
C9 0.984 -0.142 2.409
H10 -1.590 0.681 -4.466
P11 -1.461 -0.058 -2.121
H12 0.148 -0.989 -0.023
H13 -2.086 2.292 -2.521
H14 2.248 0.983 1.043
H15 -3.434 1.336 -1.871
H16 -2.134 1.863 -0.798
C17 2.306 -1.126 0.423
H18 1.763 -1.985 3.204
C19 -0.561 0.129 4.330
H20 3.245 -0.972 -0.087
H21 0.118 -1.703 5.241
C22 1.712 0.047 1.139
C23 1.082 -0.460 -0.151
C24 0.188 -1.007 4.420
H25 0.445 1.270 -3.081
C26 1.199 0.373 -1.356
H27 2.167 0.845 -1.505
C28 -2.361 1.516 -1.805

SMILES: CP(C)/C=C\[C@H]1C[C@@H]1c1cccs1


atom x y z
H1 0.745 -4.316 -1.459
C2 -1.277 1.428 -0.717
C3 -0.040 -3.625 -1.191
C4 0.015 1.238 -0.243
C5 -0.269 -1.170 -0.385
C6 -0.591 -3.680 0.199
H7 -0.713 -3.363 -1.994
O8 0.759 2.632 1.532
C9 -1.566 -0.960 -0.863
H10 -1.665 2.430 -0.842
C11 0.873 2.413 0.106
H12 1.299 -2.545 0.191
H13 0.539 3.309 -0.413
C14 0.508 -0.055 -0.081
H15 -0.180 -4.408 0.880
H16 -1.640 -3.463 0.339
H17 -2.194 -1.805 -1.114
F18 1.191 4.815 1.437
C19 1.501 3.639 2.001
F20 1.301 3.739 3.302
C21 0.294 -2.529 -0.209
H22 1.516 -0.195 0.290
H23 1.917 2.221 -0.132
C24 -2.065 0.325 -1.027
F25 2.812 3.455 1.791
H26 -3.070 0.467 -1.399

SMILES: FC(F)(F)OCc1cccc(C2CC2)c1